# Proton affinities of CC=C=CSC, computed (gas phase, 298.15 K, machine-learned potential, ±0.4 kcal/mol)

ion formed: atom, proton affinity (kcal/mol)
- CC=C=C[SH+]C: S, 200.5